Computed isomers (gas phase, 298.15 K, ±0.2 kcal/mol)

**C13H22O**

| isomer | relative enthalpy (kcal/mol) |
| --- | --- |
| C1CC[C@@H]2CCC[C@@H]3CCO[C@]23CC1 | 0.0 |
| C1CC[C@@H]2CCC[C@@H]3CCO[C@@]23CC1 | 2.3 |
| C1CC[C@@H]2CCC[C@H]3CCO[C@@]23CC1 | 2.9 |
| C1CC[C@@H]2CCC[C@H]3CCO[C@]23CC1 | 10.5 |

**C12H20O2**

| isomer | relative enthalpy (kcal/mol) |
| --- | --- |
| CC(C)(C)C(=O)/C=C/[C@@H](O)C1CCC1 | 0.0 |
| CC(C)(C)C(=O)/C=C\[C@@H](O)C1CCC1 | 0.3 |

**C11H15NO2**

| isomer | relative enthalpy (kcal/mol) |
| --- | --- |
| CO/C(C)=N/Cc1ccc(OC)cc1 | 0.0 |
| CO/C(C)=N\Cc1ccc(OC)cc1 | 4.2 |

**C8H13NO3S**

| isomer | relative enthalpy (kcal/mol) |
| --- | --- |
| C=C[C@@H](OC/C=C/[S@](C)=O)C(N)=O | 0.0 |
| C=C[C@@H](OC/C=C\[S@](C)=O)C(N)=O | 0.4 |
| C=C[C@@H](OC/C=C/[S@@](C)=O)C(N)=O | 0.9 |
| C=C[C@@H](OC/C=C\[S@@](C)=O)C(N)=O | 2.3 |

**C6H7ClF4N2O5S**

| isomer | relative enthalpy (kcal/mol) |
| --- | --- |
| CS(=O)(=O)[C@@]1(C(F)(F)F)NC[C@](O)([N+](=O)[O-])[C@@]1(F)Cl | 0.0 |
| CS(=O)(=O)[C@@]1(C(F)(F)F)NC[C@@](O)([N+](=O)[O-])[C@]1(F)Cl | 0.8 |
| CS(=O)(=O)[C@@]1(C(F)(F)F)NC[C@](O)([N+](=O)[O-])[C@]1(F)Cl | 2.1 |
| CS(=O)(=O)[C@@]1(C(F)(F)F)NC[C@@](O)([N+](=O)[O-])[C@@]1(F)Cl | 2.4 |

**C16H19BN2O4**

| isomer | relative enthalpy (kcal/mol) |
| --- | --- |
| C#CC[C@@H](C)[C@@]12C[C@@H]1O[C@H](B(O)O)[C@H]2CC(=O)c1cnccn1 | 0.0 |
| C#CC[C@@H](C)[C@@]12C[C@@H]1O[C@H](B(O)O)[C@@H]2CC(=O)c1cnccn1 | 0.1 |

**C14H22N6O**

| isomer | relative enthalpy (kcal/mol) |
| --- | --- |
| CC[C@@H]1CN[C@H]2CO[C@@H](/C=N/c3ncc(N(C)C)nn3)[C@@H]12 | 0.0 |
| CC[C@@H]1CN[C@H]2CO[C@@H](/C=N\c3ncc(N(C)C)nn3)[C@@H]12 | 1.1 |
| CC[C@@H]1CN[C@@H]2CO[C@H](/C=N/c3ncc(N(C)C)nn3)[C@@H]12 | 11.7 |
| CC[C@@H]1CN[C@@H]2CO[C@@H](/C=N\c3ncc(N(C)C)nn3)[C@@H]12 | 13.6 |

**C8H15NO3**

| isomer | relative enthalpy (kcal/mol) |
| --- | --- |
| CC(=O)O[C@@H]1C[C@@H](N(C)C)CO1 | 0.0 |
| CC(=O)O[C@@H]1C[C@H](N(C)C)CO1 | 0.4 |